## Conformers (calculated, isolated molecules, atoms numbered as in the SMILES, hydrogens last, machine-learned potential, ±0.004 eV)

### O=Cc1nc(/C(=N/O[C@@H](O)c2cnsc2)NC(=O)CB(O)O)ns1

{"conformer": "1", "shape": "O1-C2-C3-N4 180°; N4-C5-C6-N7 51°; C6-N7-O8-C9 -176°; N7-O8-C9-O10 66°; O8-C9-O10-H27 -64°; hydrogen bond O22-H···O18 1.93 Å", "relative_energy_ev": 0.000}
{"conformer": "2", "shape": "O1-C2-C3-N4 -179°; N4-C5-C6-N7 -13°; C6-N7-O8-C9 -178°; N7-O8-C9-O10 85°; O8-C9-O10-H27 69°; hydrogen bond O21-H···N23 2.04 Å", "relative_energy_ev": 0.020}
{"conformer": "3", "shape": "O1-C2-C3-N4 -179°; N4-C5-C6-N7 4°; C6-N7-O8-C9 173°; N7-O8-C9-O10 147°; O8-C9-O10-H27 -68°; hydrogen bond O21-H···O8 2.12 Å", "relative_energy_ev": 0.107}
{"conformer": "4", "shape": "O1-C2-C3-N4 -179°; N4-C5-C6-N7 5°; C6-N7-O8-C9 180°; N7-O8-C9-O10 166°; O8-C9-O10-H27 77°; hydrogen bond O21-H···O18 1.94 Å", "relative_energy_ev": 0.153}
{"conformer": "5", "shape": "O1-C2-C3-N4 179°; N4-C5-C6-N7 -1°; C6-N7-O8-C9 -178°; N7-O8-C9-O10 -61°; O8-C9-O10-H27 66°", "relative_energy_ev": 0.250}

### O=Cc1nc(/C(=N\O[C@@H](O)c2cnsc2)NC(=O)CB(O)O)ns1

{"conformer": "1", "shape": "O1-C2-C3-N4 180°; N4-C5-C6-N7 68°; C6-N7-O8-C9 -177°; N7-O8-C9-O10 70°; O8-C9-O10-H27 -67°; hydrogen bond N16-H···O21 2.11 Å", "relative_energy_ev": 0.000}
{"conformer": "2", "shape": "O1-C2-C3-N4 180°; N4-C5-C6-N7 121°; C6-N7-O8-C9 163°; N7-O8-C9-O10 161°; O8-C9-O10-H27 80°; hydrogen bond O22-H···O18 1.92 Å", "relative_energy_ev": 0.049}
{"conformer": "3", "shape": "O1-C2-C3-N4 -180°; N4-C5-C6-N7 46°; C6-N7-O8-C9 176°; N7-O8-C9-O10 168°; O8-C9-O10-H27 -62°", "relative_energy_ev": 0.121}
{"conformer": "4", "shape": "O1-C2-C3-N4 -179°; N4-C5-C6-N7 51°; C6-N7-O8-C9 -165°; N7-O8-C9-O10 -69°; O8-C9-O10-H27 -67°", "relative_energy_ev": 0.135}
{"conformer": "5", "shape": "O1-C2-C3-N4 -180°; N4-C5-C6-N7 -179°; C6-N7-O8-C9 -173°; N7-O8-C9-O10 62°; O8-C9-O10-H27 -63°", "relative_energy_ev": 0.249}

### CO[C@@]12CCC[C@]1(Cl)C[C@@H](Cl)O2

{"conformer": "1", "shape": "C1-O2-C3-C4 64°", "relative_energy_ev": 0.000}
{"conformer": "2", "shape": "C1-O2-C3-C4 173°", "relative_energy_ev": 0.070}
{"conformer": "3", "shape": "C1-O2-C3-C4 -15°", "relative_energy_ev": 0.205}
{"conformer": "4", "shape": "C1-O2-C3-C4 157°", "relative_energy_ev": 0.206}